Vibrations of C[Si](C)(C)C/C=C/[C@H]1CO1, C8H16OSi (computed, gas phase, harmonic)

Vibrational wavenumbers, cm⁻¹: 28, 38, 78, 115, 143, 154, 161, 165, 171, 199, 213, 219, 238, 302, 417, 436, 486, 603, 676, 677, 690, 704, 714, 766, 810, 817, 852, 861, 868, 880, 883, 959, 986, 1045, 1096, 1122, 1158, 1170, 1183, 1216, 1278, 1288, 1289, 1294, 1296, 1331, 1435, 1454, 1458, 1461, 1461, 1470, 1472, 1478, 1529, 1714, 3024, 3026, 3026, 3027, 3076, 3106, 3108, 3108, 3110, 3111, 3112, 3115, 3130, 3134, 3149, 3200
Zero-point energy: 5.987 eV
Entropy at 298.15 K (vibrations below 60 cm^-1 counted as 60): 489.4 J/(mol K)
Rotational constants (GHz): 2.412, 0.446, 0.438